Geometry and vibrations, calculated (isolated molecules, Å, at the energy minimum)

CNc1cccc2cccc(CNC3Cc4ccccc4C3)c12, C21H22N2:

Harmonic vibrations (cm^-1): 18, 24, 41, 53, 92, 125, 150, 159, 190, 222, 229, 243, 262, 277, 306, 328, 353, 366, 409, 427, 442, 483, 486, 492, 504, 513, 540, 546, 588, 605, 628, 658, 686, 715, 719, 752, 758, 777, 786, 797, 812, 816, 843, 848, 867, 876, 878, 907, 913, 925, 937, 963, 973, 986, 988, 999, 1017, 1042, 1043, 1060, 1094, 1105, 1108, 1118, 1125, 1146, 1159, 1164, 1172, 1182, 1186, 1188, 1210, 1218, 1232, 1236, 1244, 1267, 1275, 1301, 1310, 1327, 1344, 1348, 1357, 1376, 1390, 1410, 1418, 1459, 1473, 1474, 1482, 1489, 1496, 1496, 1498, 1515, 1523, 1525, 1548, 1615, 1632, 1632, 1644, 1657, 1664, 2984, 3006, 3030, 3032, 3068, 3071, 3079, 3097, 3099, 3122, 3166, 3174, 3176, 3179, 3180, 3191, 3196, 3201, 3204, 3219, 3377, 3490
Zero-point energy: 1009 kJ/mol
Entropy at 298.15 K (vibrations below 60 cm^-1 counted as 60): 578.2 J/(mol K)
Rotational constants (GHz): 0.491, 0.141, 0.123

45
CNc1cccc2cccc(CNC3Cc4ccccc4C3)c12
C 0.2927 -2.7879 -2.7241
C 0.6021 1.8151 1.1213
H -0.2241 -0.0476 0.9485
C -2.1557 1.7652 3.6289
H 1.9209 2.4000 2.7589
C -0.9797 0.5514 5.3600
N 0.2769 0.6103 0.3598
H -0.7086 2.8638 -2.5472
H -3.0702 2.1931 3.2402
H 2.0297 0.6869 2.3760
C 1.4266 -2.4952 -0.2034
C -0.5249 -0.6082 -4.2512
H -0.1937 2.2049 -4.0970
C 1.4400 -0.0513 -0.2330
C 1.2208 -3.7862 -0.7208
C 0.2090 0.6363 4.6373
H -0.5567 3.5649 1.6948
C 0.6820 -3.9218 -1.9685
C -0.7055 2.4887 1.5728
C 1.0644 -1.3572 -0.8930
H 1.1168 0.1947 5.0266
H -0.9559 -2.0433 -5.7932
H -0.2014 0.9425 -1.4465
C 0.4296 -1.4770 -2.1761
H 1.8713 0.6358 -0.9618
N -0.0497 0.9131 -2.4518
C 1.3397 1.5266 2.4500
C -0.7185 1.9721 -3.1701
H -1.5023 2.3372 0.8458
H 1.5149 -4.6531 -0.1461
H 1.1877 2.4578 0.4631
C -0.2126 -2.9826 -4.0333
H -0.9946 0.0401 6.3123
H 0.5468 -4.9004 -2.4099
C -0.9715 1.8465 2.9098
H 2.2155 -0.2724 0.5072
H -3.0680 1.0349 5.4295
C -2.1523 1.1129 4.8604
C -0.0588 -0.3700 -2.9680
H 1.9097 -2.3834 0.7591
H -0.2813 -3.9898 -4.4201
H -0.8710 0.2179 -4.8526
H -1.7583 1.7315 -3.4205
C -0.5862 -1.9057 -4.7865
C 0.2046 1.2890 3.4124

FC(F)(F)[C@H]1CC[C@H](CCl)CC1, C8H12ClF3:

Harmonic vibrations (cm^-1): 49, 68, 96, 132, 177, 206, 230, 259, 308, 357, 402, 422, 460, 463, 531, 564, 577, 705, 770, 794, 807, 841, 900, 922, 939, 989, 1001, 1052, 1084, 1100, 1113, 1134, 1158, 1164, 1208, 1222, 1251, 1280, 1293, 1296, 1315, 1336, 1346, 1360, 1373, 1387, 1390, 1416, 1433, 1487, 1493, 1497, 1502, 1513, 3009, 3013, 3029, 3038, 3043, 3051, 3075, 3076, 3100, 3102, 3105, 3138
Zero-point energy: 514 kJ/mol
Entropy at 298.15 K (vibrations below 60 cm^-1 counted as 60): 446.2 J/(mol K)
Rotational constants (GHz): 2.147, 0.323, 0.303

24
FC(F)(F)[C@H]1CC[C@H](CCl)CC1
C 0.3732 2.8607 -0.3110
H -0.8007 -1.4202 -1.1768
H 0.0540 2.9359 -1.3487
C -0.3693 -1.4184 -0.1716
H -0.8116 -0.5620 1.7458
H -0.2599 3.4957 0.3032
H 0.7573 0.5642 -1.7479
C -1.1067 0.9448 0.2404
H -2.2330 -0.8263 0.7464
H -1.6862 1.5904 0.9024
H 1.6488 -1.5953 -0.9199
F 0.0483 -3.0075 1.5325
H 0.7670 1.3954 1.1782
H 2.1915 0.8247 -0.7679
H -1.5568 1.0219 -0.7550
F 0.2226 -3.6779 -0.5072
C -1.1945 -0.4982 0.7248
C 1.0815 -0.9489 -0.2514
F -1.7198 -3.2864 0.3344
H 1.5352 -1.0288 0.7394
C 1.1536 0.4967 -0.7285
C 0.3426 1.4240 0.1693
C -0.4532 -2.8484 0.2996
Cl 2.0161 3.5636 -0.2305